Computed geometry and vibrations (gas phase, Å, at the energy minimum):

NCC/C=C/C(=O)OO, C5H9NO3

18
NCC/C=C/C(=O)OO
C -0.7723 1.8869 1.0727
H -1.8502 3.0833 2.4074
H -0.8895 -3.0251 -1.4027
H 0.7822 -0.1711 1.3064
H -0.2461 1.5281 -1.0226
H 0.9504 -2.5810 0.1755
N -0.5263 -2.0869 -1.3071
C -0.0918 1.1712 -0.0143
H 1.4437 -2.6993 -1.5107
C 1.4041 -0.6958 -0.7538
O -0.7389 1.6413 2.2568
H 2.4624 -0.7459 -0.4889
O -1.4903 2.9168 0.5780
H -1.1283 -1.6048 -0.6519
C 0.6873 0.1232 0.2655
H 1.3155 -0.2376 -1.7383
C 0.8454 -2.1157 -0.8122
O -2.1572 3.6124 1.6403

Harmonic vibrations (cm^-1): 36, 74, 103, 122, 191, 234, 261, 327, 362, 386, 447, 490, 511, 723, 765, 838, 846, 893, 913, 921, 984, 1014, 1029, 1118, 1126, 1172, 1188, 1249, 1317, 1341, 1344, 1379, 1426, 1482, 1505, 1521, 1660, 1708, 1777, 2982, 3043, 3088, 3105, 3152, 3204, 3501, 3506, 3593
Zero-point energy: 91.4 kcal/mol
Entropy at 298.15 K (vibrations below 60 cm^-1 counted as 60): 411.5 J/(mol K)
Rotational constants (GHz): 4.311, 0.624, 0.608

NCC/C=C\C(=O)OO, C5H9NO3

18
NCC/C=C\C(=O)OO
H 2.0191 1.2088 1.0364
C -1.2340 0.6342 0.8451
H 1.1376 0.9410 -0.4679
N 0.9368 -1.7437 -0.1986
H 2.8490 -0.7750 -0.0379
C 1.2918 0.5644 0.5401
O -3.2818 0.8179 -2.0990
H -2.0748 0.6531 1.5229
H 2.0582 -1.2267 1.4689
H 1.3432 -2.6603 -0.3213
O -2.9149 0.8179 -0.7135
C 1.8767 -0.8466 0.4616
H 0.6998 -1.3879 -1.1159
H -2.3991 0.6861 -2.5064
C -1.5811 0.6421 -0.5796
H 0.1216 0.5649 2.3971
O -0.8653 0.5141 -1.5498
C 0.0173 0.5959 1.3178

Harmonic vibrations (cm^-1): 33, 78, 124, 157, 192, 256, 283, 316, 376, 419, 471, 513, 539, 711, 762, 817, 835, 871, 917, 939, 988, 994, 1012, 1077, 1120, 1162, 1217, 1271, 1276, 1331, 1370, 1424, 1452, 1494, 1504, 1525, 1658, 1701, 1768, 2993, 3056, 3059, 3129, 3154, 3207, 3500, 3507, 3599
Zero-point energy: 91.7 kcal/mol
Entropy at 298.15 K (vibrations below 60 cm^-1 counted as 60): 403.7 J/(mol K)
Rotational constants (GHz): 3.361, 0.889, 0.787

CC(=O)OCC(=O)C(=O)CCF, C7H9FO4

21
CC(=O)OCC(=O)C(=O)CCF
O -1.7595 1.0103 1.2619
H -2.3142 -0.3185 -1.5758
H -1.7231 1.3158 -1.7162
C -1.4726 0.4947 0.2062
O 2.5279 0.7206 -0.1146
C 3.9604 -1.2112 0.0468
H -3.6363 2.0476 -0.1523
C -2.2763 0.6391 -1.0584
H 0.1531 -0.8614 2.1570
F -4.4117 0.1981 -0.1659
O 0.0726 -0.9587 -0.8871
H 0.8497 0.6885 1.6682
C -3.6604 1.1752 -0.8020
C 2.7451 -0.3819 0.3135
H -4.1610 1.4204 -1.7365
H 4.4400 -1.4769 0.9861
C -0.1933 -0.3416 0.1138
O 1.8823 -1.0342 1.1282
H 3.6611 -2.1331 -0.4470
H 4.6447 -0.6540 -0.5818
C 0.6715 -0.3387 1.3560

Harmonic vibrations (cm^-1): 23, 35, 49, 52, 83, 102, 117, 163, 268, 272, 299, 315, 344, 427, 464, 521, 583, 603, 652, 712, 833, 840, 878, 922, 988, 1006, 1031, 1073, 1076, 1114, 1132, 1225, 1232, 1272, 1293, 1298, 1397, 1410, 1420, 1436, 1442, 1456, 1481, 1488, 1515, 1769, 1785, 1811, 3049, 3069, 3077, 3086, 3113, 3135, 3142, 3145, 3185
Zero-point energy: 99.7 kcal/mol
Entropy at 298.15 K (vibrations below 60 cm^-1 counted as 60): 483.9 J/(mol K)
Rotational constants (GHz): 2.784, 0.381, 0.370

N[C@H](O)/C=C/[SiH3], C3H9NOSi

15
N[C@H](O)/C=C/[SiH3]
H 0.3196 -0.0132 -1.5780
N 0.9698 -1.4224 1.7437
C -0.3363 0.0498 0.3888
H -0.7412 0.6300 1.2117
H 1.1802 -2.3799 1.9902
H -0.9473 -1.8365 1.1593
H -0.3642 -2.1870 -1.0204
C -0.1072 0.6150 -0.8014
C -0.0439 -1.3877 0.7332
O 0.3650 -2.1526 -0.3958
Si -0.4559 2.4032 -1.1374
H -1.4169 2.5518 -2.2492
H -1.0211 3.0144 0.0813
H 0.7817 3.1148 -1.5145
H 1.8178 -0.9996 1.3884

Harmonic vibrations (cm^-1): 85, 121, 156, 161, 267, 281, 357, 412, 481, 593, 639, 677, 825, 841, 865, 897, 950, 957, 975, 1026, 1086, 1107, 1183, 1232, 1317, 1325, 1390, 1440, 1663, 1672, 2246, 2250, 2256, 3013, 3135, 3150, 3508, 3598, 3820
Zero-point energy: 74.3 kcal/mol
Entropy at 298.15 K (vibrations below 60 cm^-1 counted as 60): 369.2 J/(mol K)
Rotational constants (GHz): 7.172, 1.188, 1.085

F[C@H]1CCC[C@H]1Br, C5H8BrF

15
F[C@H]1CCC[C@H]1Br
Br -1.7482 2.1861 -1.1215
H 1.7571 0.0923 0.9959
H -1.4050 -0.7135 -1.1607
H 0.6059 1.5411 -0.8512
C 0.7568 -0.3399 1.0352
C -0.2618 0.7796 0.9340
H 0.6573 -0.8682 1.9804
H -0.0491 -2.1322 0.0837
F -1.4938 0.2985 1.3579
C -0.3713 -0.3751 -1.1612
C -0.3070 1.0247 -0.5613
C 0.4880 -1.2310 -0.2002
H -0.0367 1.6667 1.5218
H 1.4206 -1.5420 -0.6654
H -0.0129 -0.3871 -2.1874

Harmonic vibrations (cm^-1): 60, 128, 176, 265, 307, 412, 610, 709, 748, 820, 870, 902, 928, 958, 1013, 1037, 1060, 1138, 1177, 1220, 1251, 1260, 1299, 1306, 1332, 1350, 1361, 1388, 1483, 1497, 1519, 3063, 3078, 3086, 3098, 3113, 3117, 3130, 3143
Zero-point energy: 77.8 kcal/mol
Entropy at 298.15 K (vibrations below 60 cm^-1 counted as 60): 360.5 J/(mol K)
Rotational constants (GHz): 3.673, 1.079, 0.941

CO[C@](O)(Cc1cccs1)c1ccc(F)cc1, C13H13FO2S

30
CO[C@](O)(Cc1cccs1)c1ccc(F)cc1
H -1.7977 4.1380 0.5229
H -1.1638 2.1014 -0.7728
H -0.1678 -4.3777 -3.1697
C -0.0316 -4.6318 -1.0328
H 0.4091 2.6943 3.8758
C -0.9452 -0.9423 0.0151
O 0.5436 0.2786 -1.3157
C 0.0705 2.5447 2.8615
H 1.7854 1.1923 -2.6091
H 1.0359 0.6479 2.5863
H -0.8114 -1.8591 -2.7244
H -1.7365 -0.4303 -0.5315
F -1.0578 4.6008 2.9497
O 1.3781 -0.6407 0.6480
C 1.7088 1.0613 -1.5341
H 0.2462 -5.6655 -0.9181
C -0.6115 -2.5834 -1.9499
C -0.7230 3.4999 2.2562
C -0.2550 -3.9380 -2.1883
C -1.1827 3.3646 0.9582
H 1.4534 -1.5229 0.2663
C 0.4138 1.4069 2.1374
C -0.6623 -2.2669 -0.6195
C -0.8298 2.2238 0.2486
H -1.2805 -1.0715 1.0439
H 1.6263 2.0379 -1.0531
H 2.5969 0.5544 -1.1607
C -0.0313 1.2395 0.8294
S -0.2630 -3.6410 0.3425
C 0.2828 -0.0152 0.0376

Harmonic vibrations (cm^-1): 21, 36, 51, 65, 87, 105, 156, 183, 207, 228, 263, 290, 333, 379, 392, 405, 424, 428, 491, 504, 525, 556, 578, 611, 642, 643, 691, 709, 741, 759, 769, 833, 836, 852, 857, 869, 890, 921, 967, 981, 988, 1033, 1035, 1067, 1096, 1100, 1114, 1173, 1173, 1175, 1188, 1216, 1229, 1248, 1264, 1292, 1318, 1324, 1332, 1395, 1413, 1439, 1470, 1475, 1477, 1498, 1524, 1551, 1577, 1645, 1658, 3031, 3065, 3107, 3119, 3149, 3191, 3210, 3215, 3215, 3224, 3228, 3255, 3765
Zero-point energy: 146.6 kcal/mol
Entropy at 298.15 K (vibrations below 60 cm^-1 counted as 60): 528.8 J/(mol K)
Rotational constants (GHz): 1.093, 0.204, 0.192